**Enthalpies of isomers of C12H16N2O (computed, gas phase, 298.15 K, ±3 kJ/mol)**

isomer,relative enthalpy (kJ/mol)
CN(C)[C@@H]1CC(=O)N(c2ccccc2)C1,0.0
C=C[C@@H](N/C=C\COC)c1ccncc1,197.1